## Reaction thermochemistry (calculated, gas phase, 298.15 K, ±0.6 kcal/mol)

{"reaction": "chloromethylbenzene (ClCc1ccccc1) + chlorine (ClCl) -> ClCc1cccc(Cl)c1 + hydrogen chloride (Cl)", "type": "chlorination of the aromatic ring", "reaction_enthalpy_kcal_per_mol": -29.1}
{"reaction": "chloromethylbenzene (ClCc1ccccc1) + chlorine (ClCl) -> ClCc1ccc(Cl)cc1 + hydrogen chloride (Cl)", "type": "chlorination of the aromatic ring", "reaction_enthalpy_kcal_per_mol": -29.2}
{"reaction": "chloromethylbenzene (ClCc1ccccc1) + water (O) -> benzyl alcohol (OCc1ccccc1) + hydrogen chloride (Cl)", "type": "exchange of chlorine for hydroxyl", "reaction_enthalpy_kcal_per_mol": 5.9}
{"reaction": "chloromethylbenzene (ClCc1ccccc1) + nitric acid (O[N+](=O)[O-]) -> O=[N+]([O-])c1cccc(CCl)c1 + water (O)", "type": "nitration of the aromatic ring with nitric acid", "reaction_enthalpy_kcal_per_mol": -29.8}
{"reaction": "chloromethylbenzene (ClCc1ccccc1) + chlorine (ClCl) -> ClC(Cl)c1ccccc1 + hydrogen chloride (Cl)", "type": "chlorination of a saturated carbon", "reaction_enthalpy_kcal_per_mol": -26.0}
{"reaction": "chloromethylbenzene (ClCc1ccccc1) + methane (C) -> chloromethane (CCl) + toluene (Cc1ccccc1)", "type": "exchange of groups with methane", "reaction_enthalpy_kcal_per_mol": 3.1}
{"reaction": "chloromethylbenzene (ClCc1ccccc1) + nitric acid (O[N+](=O)[O-]) -> O=[N+]([O-])c1ccc(CCl)cc1 + water (O)", "type": "nitration of the aromatic ring with nitric acid", "reaction_enthalpy_kcal_per_mol": -29.9}
{"reaction": "chlorobenzene (Clc1ccccc1) + nitric acid (O[N+](=O)[O-]) -> O=[N+]([O-])c1ccc(Cl)cc1 + water (O)", "type": "nitration of the aromatic ring with nitric acid", "reaction_enthalpy_kcal_per_mol": -29.6}
{"reaction": "chlorobenzene (Clc1ccccc1) + chlorine (ClCl) -> Clc1ccccc1Cl + hydrogen chloride (Cl)", "type": "chlorination of the aromatic ring", "reaction_enthalpy_kcal_per_mol": -27.2}
{"reaction": "chlorobenzene (Clc1ccccc1) + nitric acid (O[N+](=O)[O-]) -> O=[N+]([O-])c1ccccc1Cl + water (O)", "type": "nitration of the aromatic ring with nitric acid", "reaction_enthalpy_kcal_per_mol": -23.2}
{"reaction": "chlorobenzene (Clc1ccccc1) + chlorine (ClCl) -> Clc1cccc(Cl)c1 + hydrogen chloride (Cl)", "type": "chlorination of the aromatic ring", "reaction_enthalpy_kcal_per_mol": -28.7}
{"reaction": "difluoromethylbenzene (FC(F)c1ccccc1) + methane (C) -> toluene (Cc1ccccc1) + FCF", "type": "exchange of groups with methane", "reaction_enthalpy_kcal_per_mol": 5.8}
{"reaction": "difluoromethylbenzene (FC(F)c1ccccc1) + chlorine (ClCl) -> FC(F)c1ccc(Cl)cc1 + hydrogen chloride (Cl)", "type": "chlorination of the aromatic ring", "reaction_enthalpy_kcal_per_mol": -29.0}
{"reaction": "difluoromethylbenzene (FC(F)c1ccccc1) + chlorine (ClCl) -> FC(F)(Cl)c1ccccc1 + hydrogen chloride (Cl)", "type": "chlorination of a saturated carbon", "reaction_enthalpy_kcal_per_mol": -29.9}
{"reaction": "difluoromethylbenzene (FC(F)c1ccccc1) + nitric acid (O[N+](=O)[O-]) -> O=[N+]([O-])c1ccc(C(F)F)cc1 + water (O)", "type": "nitration of the aromatic ring with nitric acid", "reaction_enthalpy_kcal_per_mol": -29.3}
{"reaction": "difluoromethylbenzene (FC(F)c1ccccc1) + nitric acid (O[N+](=O)[O-]) -> O=[N+]([O-])c1cccc(C(F)F)c1 + water (O)", "type": "nitration of the aromatic ring with nitric acid", "reaction_enthalpy_kcal_per_mol": -29.2}
{"reaction": "difluoromethylbenzene (FC(F)c1ccccc1) + chlorine (ClCl) -> FC(F)c1ccccc1Cl + hydrogen chloride (Cl)", "type": "chlorination of the aromatic ring", "reaction_enthalpy_kcal_per_mol": -28.3}